Calculated enthalpies of isomers (gas phase, 298.15 K):

C10H12N2O2 (±0.01 eV)

isomer	ΔH relative to the lowest isomer listed (eV)
CO/C=N/C(=O)Cc1ccc(N)cc1	0.000
CO/C=N\C(=O)Cc1ccc(N)cc1	0.166

C14H18O (±0.03 eV)

isomer	ΔH relative to the lowest isomer listed (eV)
CC(C)[C@H](C=O)/C=C/Cc1ccccc1	0.000
Cc1ccc(C[C@H](C=O)C2CCC2)cc1	0.197
C=C[C@H](CC)O/C=C\c1ccc(C)cc1	0.533
CC(C)(C)[C@@H]1C=C[C@H](c2ccco2)C=C1	0.621
C=C[C@H](OC/C=C/C)c1ccc(C)cc1	0.802

C8H14 (±0.016 eV)

isomer	ΔH relative to the lowest isomer listed (eV)
C=CCC(C)(C)C=C	0.000
CC(C)=CC1CCC1	0.115
CCC#CC(C)(C)C	0.277
CC=C=CC(C)(C)C	0.278
C=CC[C@H](C)C1CC1	0.329
C=C[C@H](C)CC1CC1	0.343
C=C=CCC(C)(C)C	0.353
C#CC(C)(C)CCC	0.445
C#C[C@H](C)CC(C)C	0.452
C#CC[C@H](C)C(C)C	0.483
C#C[C@H](C)CCCC	0.517
C#CCC[C@H](C)CC	0.539